Deprotonation enthalpies, computed (isolated molecules, 298.15 K, from a machine-learned potential, ±0.5 kcal/mol)

**CC(=O)Nc1ccc2ccc(C(C)C)cc2n1**

ion formed	atom	deprotonation enthalpy (kcal/mol)
CC(=O)[N-]c1ccc2ccc(C(C)C)cc2n1	N	348.2
[CH2-]C(=O)Nc1ccc2ccc(C(C)C)cc2n1	C	361.5

**CSCC(=O)SCC1CC1**

ion formed	atom	deprotonation enthalpy (kcal/mol)
CS[CH-]C(=O)SCC1CC1	C	349.4

**NC(S)c1ccccc1**

ion formed	atom	deprotonation enthalpy (kcal/mol)
NC([S-])c1ccccc1	S	345.2